# Electron affinities of radicals (calculated, gas phase, 298.15 K, ±0.4 kcal/mol)

radical: anion | electron affinity (kcal/mol)
CC#CB([O])O: CC#CB([O-])O | 74.2